**Enthalpies of isomers (computed, gas phase, 298.15 K)**

C5H8F3NO4S (±0.6 kcal/mol)

isomer	enthalpy above the lowest of these (kcal/mol)
NS(=O)(=O)[C@]1(OC(F)(F)F)CCCO1	13.7
COC(=O)CS(=O)(=O)NCC(F)(F)F	7.1
CS(=O)(=O)OCC(=O)NCC(F)(F)F	0.0
CS(=O)(=O)COC(=O)NCC(F)(F)F	1.5
COC(=O)CNS(=O)(=O)CC(F)(F)F	9.4
CC(=O)OCS(=O)(=O)NCC(F)(F)F	7.4

C6H15N3O (±0.2 kcal/mol)

isomer	enthalpy above the lowest of these (kcal/mol)
CO/C(CN)=N\CN(C)C	3.4
CO/C(CN)=N/CN(C)C	0.0